## Computed geometry (isolated molecules, Å, at the energy minimum)

### CN(C)[C@@H]1C(=O)OC[C@@H]1c1ccc(Cl)cc1, C12H14ClNO2

30
CN(C)[C@@H]1C(=O)OC[C@@H]1c1ccc(Cl)cc1
H 0.688 3.474 1.180
H -1.014 -1.046 -1.433
H 1.233 1.135 0.668
C 0.924 -0.580 -2.262
H -1.472 -1.479 2.444
Cl -1.430 5.148 0.306
H 0.610 -2.451 -0.448
C 0.666 -1.402 -0.091
C -1.043 3.505 -0.079
H 2.014 -2.097 2.071
H -2.172 0.926 -1.929
N 0.242 -1.299 1.285
C 2.112 -0.972 -0.348
H 0.855 0.283 -2.917
C -1.857 2.799 -0.953
H 0.725 -3.299 1.819
O 2.212 -0.546 -1.630
O 3.052 -0.985 0.390
C 0.071 2.911 0.495
H 0.845 -1.498 -2.847
C -1.191 -1.522 1.394
C -0.419 0.859 -0.691
C 0.944 -2.264 2.125
C -0.095 -0.553 -1.117
H -1.489 -2.507 0.999
H 0.615 -2.135 3.153
C 0.378 1.590 0.190
H -1.742 -0.748 0.864
C -1.537 1.480 -1.251
H -2.725 3.273 -1.387

Rotational constants (GHz): 0.873, 0.267, 0.253

### COC(=O)C1=CC(=O)OC1=O, C6H4O5

15
COC(=O)C1=CC(=O)OC1=O
O -1.854 -0.977 -3.601
O 0.856 1.765 0.035
C -0.878 -1.539 -0.403
O -0.837 -2.247 0.547
O 0.606 0.077 1.502
H 1.401 0.226 3.345
C -1.397 -0.903 -2.505
H -0.398 1.125 -2.371
H 0.837 1.781 2.666
H 2.344 1.058 2.074
C 0.443 0.673 0.329
C -0.327 -0.167 -0.627
O -1.511 -1.920 -1.579
C -0.637 0.201 -1.872
C 1.351 0.847 2.460

Rotational constants (GHz): 2.524, 0.730, 0.569

### COc1cc(C#N)ccc1SC, C9H9NOS

21
COc1cc(C#N)ccc1SC
H -2.797 -1.428 -2.534
C -0.333 0.675 0.348
C 1.763 -1.144 0.040
C -0.453 -0.413 -0.545
H -1.972 3.656 1.756
H -0.273 3.490 1.288
C 0.584 -1.315 -0.700
C 2.834 -2.081 -0.127
H -1.062 -1.522 -2.907
H 0.504 -2.148 -1.379
C 0.846 0.822 1.069
C -1.807 -1.556 -2.112
O -1.631 -0.480 -1.206
H 2.806 0.043 1.487
C -1.149 2.954 1.647
C 1.895 -0.081 0.921
H -1.749 -2.515 -1.595
S -1.716 1.743 0.447
N 3.697 -2.842 -0.267
H -0.946 2.495 2.611
H 0.962 1.646 1.756

Rotational constants (GHz): 1.303, 0.558, 0.393

### C1CC[C@@H]2CNCS[C@@H]2CC1, C9H17NS

28
C1CC[C@@H]2CNCS[C@@H]2CC1
H -1.442 0.007 2.265
H 2.073 -0.056 1.194
H -3.148 2.588 -0.500
H 0.937 -0.464 2.457
H 2.357 -0.164 -1.316
C -1.376 0.333 1.225
H -0.648 -0.561 -1.464
C 1.510 -0.811 -1.557
H 0.986 -2.843 -1.083
H -2.173 2.168 1.610
C 1.043 -0.379 1.373
H 1.273 1.636 -0.596
C 0.247 0.056 -1.582
H -1.681 -0.516 0.611
C 0.285 1.171 -0.532
H 2.522 -2.324 -0.437
H 1.185 -2.520 1.451
H -2.646 0.970 -0.996
H 1.704 -1.189 -2.562
H 0.164 0.534 -2.557
C -2.393 1.818 -0.360
H -0.252 -1.949 0.668
H 0.292 1.605 1.539
C 1.490 -2.004 -0.599
S -0.830 2.555 -0.942
N -2.372 1.376 1.010
C 0.818 -1.763 0.756
C 0.075 0.727 0.922

Rotational constants (GHz): 1.624, 0.748, 0.602

### C1CC[C@@H]2CNCS[C@H]2CC1, C9H17NS

28
C1CC[C@@H]2CNCS[C@H]2CC1
C 1.240 -0.023 -2.162
H 0.020 -2.167 1.344
H 2.089 0.159 -2.824
H -2.577 1.964 0.506
H -2.194 3.160 1.752
C 1.212 -1.507 -1.813
N -1.806 1.177 2.253
H 0.343 0.228 -2.736
H 0.756 0.330 1.764
C 0.477 -1.474 0.633
H 1.065 -2.071 -2.737
C -1.336 -0.086 1.701
H -0.802 0.701 -0.802
H -2.080 -0.432 0.975
H -1.200 1.455 3.016
H 1.491 1.942 -1.363
C 0.042 -0.051 1.027
C 0.155 -1.933 -0.793
C -1.861 2.237 1.282
H -0.835 -1.587 -1.101
H 2.191 -1.804 -1.424
H 2.177 0.698 -0.338
C 0.040 0.937 -0.141
C 1.321 0.936 -0.976
H -1.320 -0.815 2.511
S -0.273 2.622 0.467
H 0.108 -3.023 -0.796
H 1.556 -1.573 0.776

Rotational constants (GHz): 1.625, 0.741, 0.559

### N#CCCC(=O)c1ccc(C#N)cc1, C11H8N2O

22
N#CCCC(=O)c1ccc(C#N)cc1
H -0.302 -2.927 -2.426
C 0.912 1.892 2.374
H -1.216 1.786 2.631
C 1.827 0.646 0.533
O 1.370 -1.012 -1.648
H -1.550 0.296 0.699
H 2.662 0.317 -0.068
C -2.278 -2.518 -2.968
H -1.414 -1.710 -0.524
C -0.551 0.622 0.950
N 1.254 3.472 4.401
C 0.545 0.211 0.191
H 3.004 1.823 1.889
C 2.016 1.482 1.619
C 1.101 2.765 3.497
H -0.504 -1.523 -3.446
C -0.984 -1.169 -1.370
C 0.399 -0.684 -0.998
C -0.937 -2.061 -2.605
N -3.350 -2.862 -3.229
H -1.631 -0.308 -1.545
C -0.372 1.462 2.041

Rotational constants (GHz): 2.257, 0.265, 0.238